Conformers of C=C[C@H](N/C=C/C1CC1)C(C)=O, computed (gas phase, atoms numbered as in the SMILES, hydrogens last, ±0.1 kcal/mol):

| conformer | shape | relative energy (kcal/mol) |
| --- | --- | --- |
| 1 | C1-C2-C3-N4 -129°; C2-C3-N4-C5 85°; C3-N4-C5-C6 -14°; C5-C6-C7-C8 -32°; C2-C3-C10-C11 -52°; hydrogen bond N4-H···O12 2.10 Å | 0.00 |
| 2 | C1-C2-C3-N4 -130°; C2-C3-N4-C5 86°; C3-N4-C5-C6 -15°; C5-C6-C7-C8 102°; C2-C3-C10-C11 -51°; hydrogen bond N4-H···O12 2.10 Å | 0.11 |
| 3 | C1-C2-C3-N4 16°; C2-C3-N4-C5 168°; C3-N4-C5-C6 14°; C5-C6-C7-C8 -99°; C2-C3-C10-C11 89° | 0.68 |
| 4 | C1-C2-C3-N4 -133°; C2-C3-N4-C5 168°; C3-N4-C5-C6 13°; C5-C6-C7-C8 -99°; C2-C3-C10-C11 84° | 1.28 |
| 5 | C1-C2-C3-N4 -126°; C2-C3-N4-C5 51°; C3-N4-C5-C6 -150°; C5-C6-C7-C8 27°; C2-C3-C10-C11 -81° | 2.05 |